Conformers, calculated (isolated molecules, atoms numbered as in the SMILES, hydrogens last, ±0.4 kJ/mol)

N#C[C@H]1C[C@@H](CCc2cn[nH]c2)[C@H](F)[C@H](S)C1:

| conformer | shape | ΔE (kJ/mol) |
| --- | --- | --- |
| 1 | C4-C5-C6-C7 -55°; C5-C6-C7-C8 179°; C6-C7-C8-C9 97°; C13-C15-S16-H31 -57°; C2 on C3 axial; C6 on C5 axial; F14 on C13 axial; S16 on C15 equatorial | 0.00 |
| 2 | C4-C5-C6-C7 -56°; C5-C6-C7-C8 -56°; C6-C7-C8-C9 -61°; C13-C15-S16-H31 -56°; C2 on C3 axial; C6 on C5 axial; F14 on C13 axial; S16 on C15 equatorial | 3.31 |
| 3 | C4-C5-C6-C7 -56°; C5-C6-C7-C8 -179°; C6-C7-C8-C9 -71°; C13-C15-S16-H31 -57°; C2 on C3 axial; C6 on C5 axial; F14 on C13 axial; S16 on C15 equatorial | 3.57 |
| 4 | C4-C5-C6-C7 -166°; C5-C6-C7-C8 56°; C6-C7-C8-C9 75°; C13-C15-S16-H31 55°; C2 on C3 equatorial; C6 on C5 equatorial; F14 on C13 equatorial; S16 on C15 axial | 3.59 |
| 5 | C4-C5-C6-C7 48°; C5-C6-C7-C8 62°; C6-C7-C8-C9 -118°; C13-C15-S16-H31 53°; C2 on C3 equatorial; C6 on C5 equatorial; F14 on C13 equatorial; S16 on C15 axial | 5.52 |

N#C[C@H]1C[C@H](S)C[C@H](CCO)N1:

| conformer | shape | ΔE (kJ/mol) |
| --- | --- | --- |
| 1 | C4-C5-S6-H17 -66°; C7-C8-C9-C10 -175°; C8-C9-C10-O11 -51°; C9-C10-O11-H25 76°; C2 on C3 axial; S6 on C5 equatorial; C9 on C8 equatorial | 0.00 |
| 2 | C4-C5-S6-H17 -64°; C7-C8-C9-C10 -56°; C8-C9-C10-O11 -59°; C9-C10-O11-H25 -64°; C2 on C3 axial; S6 on C5 equatorial; C9 on C8 equatorial; hydrogen bond N12-H···O11 2.18 Å | 0.16 |
| 3 | C4-C5-S6-H17 177°; C7-C8-C9-C10 -48°; C8-C9-C10-O11 -57°; C9-C10-O11-H25 -177°; C2 on C3 axial; S6 on C5 equatorial; C9 on C8 equatorial; hydrogen bond N12-H···O11 2.14 Å | 1.56 |
| 4 | C4-C5-S6-H17 -67°; C7-C8-C9-C10 -90°; C8-C9-C10-O11 53°; C9-C10-O11-H25 172°; C2 on C3 axial; S6 on C5 equatorial; C9 on C8 equatorial | 5.36 |
| 5 | C4-C5-S6-H17 65°; C7-C8-C9-C10 63°; C8-C9-C10-O11 178°; C9-C10-O11-H25 -62°; C2 on C3 axial; S6 on C5 equatorial; C9 on C8 equatorial | 8.59 |

N#C[C@H]1C[C@@H](S)C[C@H](CCO)N1:

| conformer | shape | ΔE (kJ/mol) |
| --- | --- | --- |
| 1 | C4-C5-S6-H17 64°; C7-C8-C9-C10 -168°; C8-C9-C10-O11 -48°; C9-C10-O11-H25 76°; C2 on C3 equatorial; S6 on C5 equatorial; C9 on C8 axial | 0.00 |
| 2 | C4-C5-S6-H17 -60°; C7-C8-C9-C10 170°; C8-C9-C10-O11 68°; C9-C10-O11-H25 175°; C2 on C3 equatorial; S6 on C5 equatorial; C9 on C8 axial; hydrogen bond N12-H···O11 2.20 Å | 0.40 |
| 3 | C4-C5-S6-H17 -180°; C7-C8-C9-C10 170°; C8-C9-C10-O11 -64°; C9-C10-O11-H25 171°; C2 on C3 equatorial; S6 on C5 equatorial; C9 on C8 axial | 4.06 |
| 4 | C4-C5-S6-H17 -68°; C7-C8-C9-C10 166°; C8-C9-C10-O11 66°; C9-C10-O11-H25 -168°; hydrogen bond N12-H···O11 2.08 Å | 6.54 |
| 5 | C4-C5-S6-H17 63°; C7-C8-C9-C10 -170°; C8-C9-C10-O11 90°; C9-C10-O11-H25 -159°; C2 on C3 equatorial; S6 on C5 equatorial; C9 on C8 axial | 6.72 |

N#C[C@H]1C[C@@H](S)C[C@@H](CCO)N1:

| conformer | shape | ΔE (kJ/mol) |
| --- | --- | --- |
| 1 | C4-C5-S6-H17 -61°; C7-C8-C9-C10 -173°; C8-C9-C10-O11 -71°; C9-C10-O11-H25 53°; C2 on C3 equatorial; S6 on C5 equatorial; C9 on C8 equatorial; hydrogen bond O11-H···N12 2.07 Å | 0.00 |
| 2 | C4-C5-S6-H17 -178°; C7-C8-C9-C10 -173°; C8-C9-C10-O11 -71°; C9-C10-O11-H25 53°; C2 on C3 equatorial; S6 on C5 equatorial; C9 on C8 equatorial; hydrogen bond O11-H···N12 2.07 Å | 0.91 |
| 3 | C4-C5-S6-H17 -61°; C7-C8-C9-C10 59°; C8-C9-C10-O11 66°; C9-C10-O11-H25 -51°; C2 on C3 equatorial; S6 on C5 equatorial; C9 on C8 equatorial; hydrogen bond O11-H···N12 2.08 Å | 1.17 |
| 4 | C4-C5-S6-H17 -178°; C7-C8-C9-C10 59°; C8-C9-C10-O11 66°; C9-C10-O11-H25 -52°; C2 on C3 equatorial; S6 on C5 equatorial; C9 on C8 equatorial; hydrogen bond O11-H···N12 2.09 Å | 2.04 |
| 5 | C4-C5-S6-H17 63°; C7-C8-C9-C10 175°; C8-C9-C10-O11 51°; C9-C10-O11-H25 176°; C2 on C3 equatorial; S6 on C5 equatorial; C9 on C8 equatorial | 2.20 |

N#C[C@H]1C[C@]([N+](=O)[O-])([C@@](NN)(Oc2cscn2)[N+](=O)[O-])CN1:

| conformer | shape | ΔE (kJ/mol) |
| --- | --- | --- |
| 1 | C4-C5-N6-O7 67°; C4-C5-C9-N10 -81°; C5-C9-N10-N11 64°; C9-N10-N11-H27 88°; C5-C9-O12-C13 -173°; hydrogen bond N11-H···N17 2.27 Å | 0.00 |
| 2 | C4-C5-N6-O7 112°; C4-C5-C9-N10 172°; C5-C9-N10-N11 73°; C9-N10-N11-H27 -152°; C5-C9-O12-C13 176°; hydrogen bond N11-H···N17 2.25 Å | 0.23 |
| 3 | C4-C5-N6-O7 -14°; C4-C5-C9-N10 -50°; C5-C9-N10-N11 -49°; C9-N10-N11-H27 162°; C5-C9-O12-C13 176°; hydrogen bond N10-H···N17 2.07 Å; hydrogen bond N11-H···O19 2.28 Å | 7.58 |
| 4 | C4-C5-N6-O7 -16°; C4-C5-C9-N10 -63°; C5-C9-N10-N11 89°; C9-N10-N11-H27 89°; C5-C9-O12-C13 176° | 12.54 |
| 5 | C4-C5-N6-O7 54°; C4-C5-C9-N10 -79°; C5-C9-N10-N11 63°; C9-N10-N11-H27 80°; C5-C9-O12-C13 56° | 15.94 |

N#C[C@H]1C[C@@]([N+](=O)[O-])([C@](NN)(Oc2cscn2)[N+](=O)[O-])CN1:

| conformer | shape | ΔE (kJ/mol) |
| --- | --- | --- |
| 1 | C4-C5-N6-O7 8°; C4-C5-C9-N10 174°; C5-C9-N10-N11 163°; C9-N10-N11-H27 146°; C5-C9-O12-C13 110°; hydrogen bond N10-H···O8 1.99 Å | 0.00 |
| 2 | C4-C5-N6-O7 46°; C4-C5-C9-N10 -173°; C5-C9-N10-N11 -75°; C9-N10-N11-H27 -92°; C5-C9-O12-C13 -177° | 2.50 |
| 3 | C4-C5-N6-O7 22°; C4-C5-C9-N10 167°; C5-C9-N10-N11 -178°; C9-N10-N11-H27 153°; C5-C9-O12-C13 -176°; hydrogen bond N10-H···O8 2.13 Å | 8.01 |
| 4 | C4-C5-N6-O7 -59°; C4-C5-C9-N10 63°; C5-C9-N10-N11 90°; C9-N10-N11-H27 91°; C5-C9-O12-C13 -176°; hydrogen bond N10-H···N17 2.00 Å | 9.21 |
| 5 | C4-C5-N6-O7 161°; C4-C5-C9-N10 169°; C5-C9-N10-N11 -169°; C9-N10-N11-H27 77°; C5-C9-O12-C13 -115°; hydrogen bond N10-H···O7 2.02 Å; hydrogen bond N11-H···O19 2.15 Å | 14.43 |